**Bonds broken and formed (computed, isolated molecules, 298.15 K, bond dissociation enthalpies in kcal/mol, machine-learned potential, ±0.5 kcal/mol)**

COOCCCCC(C)=O + S (hydrogen sulfide) → CC(=O)CCS + CCOOC
Broken: C-C in COOCCCCC(C)=O 90.7, S-H in S (hydrogen sulfide) 90.9
Formed: C-S in CC(=O)CCS 75.6, C-H in CCOOC 102.7
ΔH = 181.6 - 178.3 = 3.3 kcal/mol

C#CC(C=C)NC=CS(C)=O + [H][H] (hydrogen) → C=CS(C)=O + C#CC(N)C=C
Broken: C-N in C#CC(C=C)NC=CS(C)=O 104.2, H-H in [H][H] (hydrogen) 104.1
Formed: C-H in C=CS(C)=O 110.6, N-H in C#CC(N)C=C 102.4
ΔH = 208.3 - 213.0 = -4.7 kcal/mol